Bond dissociation enthalpies of CSCC(C)[N+](=O)[O-] (computed, isolated molecules, 298.15 K, from a machine-learned potential, ±0.5 kcal/mol)

bond,radicals formed,bond dissociation enthalpy (kcal/mol)
C-S,[CH3] + CC(C[S])[N+](=O)[O-],74.2
C-S,C[S] + [CH2]C(C)[N+](=O)[O-],73.7
C-C,[CH2]SC + C[CH][N+](=O)[O-],78.5
C-C,CSC[CH][N+](=O)[O-] + [CH3],86.6
C-H,[CH2]SCC(C)[N+](=O)[O-] + [H],94.1
C-H,CS[CH]C(C)[N+](=O)[O-] + [H],92.0
C-H,CSC[C](C)[N+](=O)[O-] + [H],91.8
C-H,[CH2]C(CSC)[N+](=O)[O-] + [H],103.0
C-N,C[CH]CSC + O=[N+][O-],60.6